# Computed electron affinities of radicals (isolated molecules, 298.15 K, ±2 kJ/mol)

| radical | anion | electron affinity (kJ/mol) |
| --- | --- | --- |
| C[Si](C)(C)C[NH] | C[Si](C)(C)C[NH-] | 65.0 |
| [O]P(=O)(O)Oc1cccc(C2CO2)c1 | O=P([O-])(O)Oc1cccc(C2CO2)c1 | 459.8 |